## Bond dissociation enthalpy by substituent, computed (isolated molecules, 298.15 K, ±0.5 kcal/mol)

| substituent | molecule | product | bond dissociation enthalpy (kcal/mol) |
| --- | --- | --- | --- |
| acetamido | CC(=O)NN1CCN(NC(C)=O)CC1 | CC(=O)NN1[CH]CN(NC(C)=O)CC1 + [H] | 94.6 |
| mercapto | CC(=O)NN1CCN(S)CC1 | CC(=O)NN1[CH]CN(S)CC1 + [H] | 95.0 |
| nitro | CC(=O)NN1CCN([N+](=O)[O-])CC1 | CC(=O)NN1[CH]CN([N+](=O)[O-])CC1 + [H] | 95.0 |
| cyclopropyl | CC(=O)NN1CCN(C2CC2)CC1 | CC(=O)NN1[CH]CN(C2CC2)CC1 + [H] | 95.0 |
| tert-butyl | CC(=O)NN1CCN(C(C)(C)C)CC1 | CC(=O)NN1[CH]CN(C(C)(C)C)CC1 + [H] | 95.1 |
| carbamoyl | CC(=O)NN1CCN(C(N)=O)CC1 | CC(=O)NN1[CH]CN(C(N)=O)CC1 + [H] | 95.5 |
| chloro | CC(=O)NN1CCN(Cl)CC1 | CC(=O)NN1[CH]CN(Cl)CC1 + [H] | 95.5 |
| acetyl | CC(=O)NN1CCN(C(C)=O)CC1 | CC(=O)NN1[CH]CN(C(C)=O)CC1 + [H] | 96.8 |

| substituent | molecule | product | bond dissociation enthalpy (kcal/mol) |
| --- | --- | --- | --- |
| fluoro | CC(=O)NC(N)C(=O)OCF | CC(=O)N[C](N)C(=O)OCF + [H] | 73.3 |
| ethynyl | C#CCOC(=O)C(N)NC(C)=O | C#CCOC(=O)[C](N)NC(C)=O + [H] | 73.5 |
| acetamido | CC(=O)NCOC(=O)C(N)NC(C)=O | CC(=O)NCOC(=O)[C](N)NC(C)=O + [H] | 74.0 |
| acetoxy | CC(=O)NC(N)C(=O)OCOC(C)=O | CC(=O)N[C](N)C(=O)OCOC(C)=O + [H] | 76.7 |
| carboxy | CC(=O)NC(N)C(=O)OCC(=O)O | CC(=O)N[C](N)C(=O)OCC(=O)O + [H] | 80.5 |
| chloro | CC(=O)NC(N)C(=O)OCCl | CC(=O)N[C](N)C(=O)OCCl + [H] | 81.2 |
| hydroxy | CC(=O)NC(N)C(=O)OCO | CC(=O)N[C](N)C(=O)OCO + [H] | 81.7 |
| methylthio | CSCOC(=O)C(N)NC(C)=O | CSCOC(=O)[C](N)NC(C)=O + [H] | 81.8 |

| substituent | molecule | product | bond dissociation enthalpy (kcal/mol) |
| --- | --- | --- | --- |
| tert-butyl | CC(=O)OCC(N)CC(C)(C)C | [CH2]OC(C)=O + CC(C)(C)C[CH]N | 81.3 |
| acetoxy | CC(=O)OCC(N)COC(C)=O | [CH2]OC(C)=O + CC(=O)OC[CH]N | 81.3 |
| methylthio | CSCC(N)COC(C)=O | CSC[CH]N + [CH2]OC(C)=O | 81.4 |
| methoxy | COCC(N)COC(C)=O | COC[CH]N + [CH2]OC(C)=O | 82.9 |
| phenyl | CC(=O)OCC(N)Cc1ccccc1 | [CH2]OC(C)=O + N[CH]Cc1ccccc1 | 83.2 |
| ethyl | CCCC(N)COC(C)=O | CCC[CH]N + [CH2]OC(C)=O | 83.2 |
| benzyl | CC(=O)OCC(N)CCc1ccccc1 | [CH2]OC(C)=O + N[CH]CCc1ccccc1 | 83.5 |
| hydroxy | CC(=O)OCC(N)CO | [CH2]OC(C)=O + N[CH]CO | 84.7 |